## Isomers, calculated (gas phase, 298.15 K)

### C7H14BNO4S (±3 kJ/mol)

isomer                                   enthalpy above the lowest of these (kJ/mol)
CO[C@@H]1CCC[C@]1(S)/C(=N/O)B(O)O        155.1
NS(=O)(=O)[C@@]12CCC[C@@H]1C[C@H]2B(O)O  0.0

### C16H27NO (±1.2 kJ/mol)

isomer                                enthalpy above the lowest of these (kJ/mol)
O=C(N[C@@]12CCCC[C@H]1CC2)C1CCCCCC1   34.4
O=C(N[C@@]12CCCC[C@@H]1CC2)C1CCCCCC1  0.0

### C10H21NO (±0.9 kJ/mol)

isomer                      enthalpy above the lowest of these (kJ/mol)
CO[C@@H]1CCCC[C@@H](CN)CC1  1.7
CO[C@@H]1CCCC[C@H](CN)CC1   0.0